**Reaction energies, calculated (isolated molecules, 298.15 K, from a machine-learned potential, ±0.03 eV)**

reaction: type | heat of reaction (eV) | Gibbs energy of reaction (eV)
Nc1ccc(-n2ccnn2)cc1 + chlorine (ClCl) -> Nc1ccc(-n2nncc2Cl)cc1 + hydrogen chloride (Cl): chlorination of the aromatic ring | -1.061 | -1.037
Nc1ccc(-n2ccnn2)cc1 + nitric acid (O[N+](=O)[O-]) -> Nc1ccc(-n2ccnn2)c([N+](=O)[O-])c1 + water (O): nitration of the aromatic ring with nitric acid | -1.034 | -0.976
Nc1ccc(-n2ccnn2)cc1 + chlorine (ClCl) -> Nc1ccc(-n2ccnn2)c(Cl)c1 + hydrogen chloride (Cl): chlorination of the aromatic ring | -1.190 | -1.168
Nc1ccc(-n2ccnn2)cc1 + nitric acid (O[N+](=O)[O-]) -> Nc1ccc(-n2cc([N+](=O)[O-])nn2)cc1 + water (O): nitration of the aromatic ring with nitric acid | -1.081 | -1.021